Isomers of C5H11NO2 (calculated, isolated molecules, 298.15 K, machine-learned potential, ±0.8 kJ/mol)

isomer: relative enthalpy (kJ/mol)
- C/N=C(\COC)OC: 0
- C/N=C(/COC)OC: 11